# Bonds broken and formed, computed (isolated molecules, 298.15 K, bond dissociation enthalpies in kcal/mol, machine-learned potential, ±0.5 kcal/mol)

CCCC(O)CC(C)(C)C + bromine (BrBr) -> CC(C)(C)CC(O)CBr + bromoethane (CCBr): ΔH -9.1 kcal/mol
  broken: C-C in CCCC(O)CC(C)(C)C 88.9, Br-Br in bromine (BrBr) 46.0
  formed: C-Br in CC(C)(C)CC(O)CBr 73.1, C-Br in bromoethane (CCBr) 70.9

CC(=O)NC1NC(=O)NC1=O + hydrogen sulfide (S) -> methanethiol (CS) + O=CNC1NC(=O)NC1=O: ΔH 11.5 kcal/mol
  broken: C-C in CC(=O)NC1NC(=O)NC1=O 90.9, S-H in hydrogen sulfide (S) 90.9
  formed: C-S in methanethiol (CS) 74.4, C-H in O=CNC1NC(=O)NC1=O 95.9

NCC=CP + hydrogen peroxide (OO) -> OC=CP + NCO: ΔH -61.1 kcal/mol
  broken: C-C in NCC=CP 91.9, O-O in hydrogen peroxide (OO) 50.1
  formed: C-O in OC=CP 110.7, C-O in NCO 92.4

NCC(O)Cl + chloromethane (CCl) -> CC(N)C(O)Cl + hydrogen chloride (Cl): ΔH -10.5 kcal/mol
  broken: C-H in NCC(O)Cl 94.0, C-Cl in chloromethane (CCl) 83.6
  formed: C-C in CC(N)C(O)Cl 85.1, H-Cl in hydrogen chloride (Cl) 103.0

C#CCCCOC(C)=O + hydrogen peroxide (OO) -> methanol (CO) + C#CCCCOC(=O)O: ΔH -59.4 kcal/mol
  broken: C-C in C#CCCCOC(C)=O 94.0, O-O in hydrogen peroxide (OO) 50.1
  formed: C-O in methanol (CO) 91.8, C-O in C#CCCCOC(=O)O 111.7

N#Cc1ccc(-c2cc(CN)on2)cc1 + chlorine (ClCl) -> N#Cc1ccc(-c2noc(CN)c2Cl)cc1 + hydrogen chloride (Cl): ΔH -24.4 kcal/mol
  broken: C-H in N#Cc1ccc(-c2cc(CN)on2)cc1 120.8, Cl-Cl in chlorine (ClCl) 57.8
  formed: C-Cl in N#Cc1ccc(-c2noc(CN)c2Cl)cc1 100.0, H-Cl in hydrogen chloride (Cl) 103.0